# Tautomers, computed (isolated molecules, 298.15 K, from a machine-learned potential, ±3 kJ/mol)

| tautomer A | tautomer B | ΔH (A to B) (kJ/mol) | ΔG (A to B) (kJ/mol) | B at equilibrium (%) |
| --- | --- | --- | --- | --- |
| C=C(O)CN(C)C(O)=Cc1ccccc1 | CC(=O)CN(C)C(=O)Cc1ccccc1 | -127.8 | -131.9 | >99 |
| CC(O)=CN(C)C(=O)Cc1ccccc1 | CC(=O)CN(C)C(=O)Cc1ccccc1 | -31.0 | -30.9 | >99 |
| CC(=O)CN(C)C(O)=Cc1ccccc1 | CC(=O)CN(C)C(=O)Cc1ccccc1 | -90.2 | -91.3 | >99 |
| CC(O)=CN(C)C(O)=Cc1ccccc1 | CC(=O)CN(C)C(=O)Cc1ccccc1 | -115.9 | -117.3 | >99 |
| N=C(O)C1=C(O)OC(c2ccccc2)C1 | NC(=O)C1CC(c2ccccc2)OC1=O | -111.9 | -112.4 | >99 |
| NC(=O)C1=C(O)OC(c2ccccc2)C1 | NC(=O)C1CC(c2ccccc2)OC1=O | -51.9 | -50.9 | >99 |
| N=C(O)C1CC(c2ccccc2)OC1=O | NC(=O)C1CC(c2ccccc2)OC1=O | -54.4 | -55.7 | >99 |
| NC(O)=C1CC(c2ccccc2)OC1=O | NC(=O)C1CC(c2ccccc2)OC1=O | -41.5 | -42.4 | >99 |
| COCC1COC(O)=C1c1ccc(OC)cc1 | COCC1COC(=O)C1c1ccc(OC)cc1 | -80.9 | -79.8 | >99 |